**Computed geometry (gas phase, Å, at the energy minimum)**

19
C5H10N2O2
H 1.8278 -3.7392 0.2937
H -0.0440 3.1185 -1.9556
N 0.6448 -0.4087 1.7279
C 1.6118 -2.7999 0.7934
H 1.5422 -0.7269 2.0490
N 0.5283 -2.1278 0.0993
C -1.0139 -0.3142 -0.0614
H -1.5537 2.9619 -2.8967
C -1.0971 2.8545 -1.9203
H 0.5134 0.5908 1.7670
H -1.5989 3.4798 -1.1871
H 1.3534 -3.0183 1.8348
O -0.2372 1.9327 0.3643
H 2.5315 -2.2031 0.7927
O -1.2490 1.4701 -1.5782
C 0.1536 -1.0110 0.5913
H -1.8659 -0.3393 0.6232
H -1.2768 -0.8591 -0.9606
C -0.7702 1.1391 -0.3766

Structure: C/N=C(\N)CC(=O)OC

32
C12H16N2OS
H 3.5245 3.7913 -0.4710
H 0.7598 -4.5033 2.2446
H -1.2916 -2.5166 2.9800
C -1.7302 -1.1714 -1.1426
H -0.3529 3.1115 1.5256
H -0.4207 -0.7594 0.3486
H 2.0742 2.8978 -1.9959
C -0.9470 1.6516 0.0638
H 0.6650 1.0758 -2.8525
H -1.8698 0.1520 -2.6254
C -0.6576 1.0687 -1.1743
C -0.1406 2.6537 0.5705
H -0.6838 -4.5921 -0.3372
H 0.2520 -2.0682 2.2198
H 0.6657 -3.4716 -0.0339
N -1.1154 -1.4159 0.0298
C -0.2859 -3.8458 0.3438
H 2.5007 5.0195 -1.2571
C 0.9547 3.1150 -0.1642
C -0.6244 -2.7152 2.1449
O 1.6753 4.1078 0.4151
H -1.8127 1.3167 0.6180
C 2.7980 4.5872 -0.3005
C 0.4354 1.5269 -1.8970
C -0.1975 -4.1724 1.8522
H -2.2499 -2.9952 0.7091
H -0.9706 -4.8769 2.1523
C -1.2114 -2.6719 0.7260
S -2.7395 -2.2596 -1.9036
H 3.2424 5.3559 0.3218
C 1.2371 2.5569 -1.4074
N -1.4834 0.0471 -1.7034

Structure: COc1ccc(NC(=S)NC2CCC2)cc1

33
C8H12F4N4O4Si
N -0.0544 -1.8439 -1.0083
N -0.3626 -3.9811 -1.2894
C 0.2685 -2.9351 -1.7356
Si 0.1291 1.8327 0.1940
H -1.9063 0.0985 3.8027
H -0.8372 -1.0577 1.7511
O -0.5370 -0.3484 2.3273
C -1.3714 1.8655 2.7070
F 0.3015 -4.5001 -4.0214
H -1.1470 3.4979 1.3188
N -0.9259 -2.2676 -0.0472
N -1.0901 -3.5222 -0.2262
C -1.6722 0.3830 2.7746
H -0.4465 2.0558 3.2552
O 1.4701 -0.2617 -1.6474
H 1.0501 2.5339 -1.9746
H 1.6688 0.9270 1.9523
H -0.6041 3.1279 -1.7698
H 2.5828 1.3440 0.4862
C 1.7485 1.6314 1.1262
C 1.3871 -3.9876 -3.4786
H -2.1971 2.2343 0.7379
O -0.3330 0.2936 -0.4035
C -1.2609 2.4098 1.2791
H -2.1647 2.3987 3.2350
F 1.9602 -4.8933 -2.7135
C 0.3440 2.9545 -1.2597
H -2.5423 0.1496 2.1549
F 2.0341 2.9049 1.6601
O 1.1043 -2.8336 -2.7707
H 0.7285 3.9191 -0.9259
C 0.4557 -0.5037 -1.0628
F 2.2194 -3.6260 -4.4276

Structure: C[Si@@](CF)(CCCO)OC(=O)n1nnnc1OC(F)(F)F

35
C12H17F3O3
H -0.5219 -1.5557 1.2830
O 1.1377 0.3863 1.4206
H 1.6884 -0.1957 -2.8479
H -1.7926 2.3055 -2.5163
F 1.0280 -1.3882 3.6369
H 1.6782 1.0786 -1.6457
H 2.7064 0.7903 2.5956
H -0.6015 0.4104 -3.5593
O -0.4113 2.0029 1.1922
H 1.2906 -0.9792 -0.4934
C 0.0190 0.9362 0.8495
C -1.2780 -2.2729 -0.6248
F 2.5788 -0.3329 4.6732
C -1.6305 0.7858 -0.9991
H 1.5729 2.1715 2.3429
C 1.6725 1.1046 2.4999
C 0.4754 -0.6189 -1.1223
H -1.0644 -3.2650 -0.2319
C -1.0067 1.7911 -1.9618
H -2.3119 1.2835 -0.3097
H 0.4176 1.8329 -3.5865
H -2.2178 0.0608 -1.5685
H -0.7613 -1.5853 -2.6270
C 1.0416 0.3493 -2.1571
H -2.2820 -2.3085 -1.0441
H 0.4553 -2.6351 -1.9351
O 0.9584 0.8434 3.6978
C -0.2536 -1.8433 -1.6980
F 0.5723 -0.3363 5.4585
C -1.1903 -1.2152 0.4922
H -2.1566 -0.9890 0.9431
H -0.4729 2.5540 -1.3901
C -0.5778 0.0209 -0.1931
C -0.0440 1.1016 -2.9219
C 1.2820 -0.2883 4.3484

Structure: O=C(OCOC(F)(F)F)[C@@]12CCCC[C@@H]1CCC2

18
C5H6F3NO3
C 0.8186 -0.1817 -0.8063
O -1.2704 -0.8910 0.0041
O -0.4357 2.2397 -1.1692
H 0.6704 -0.5034 -1.8287
C 2.0543 0.5932 -0.4791
C 1.9127 -0.8222 -0.0073
O -2.3359 1.3446 -0.3609
H 1.7283 -0.9807 1.0417
F -2.3768 -2.1692 1.3174
N -0.3789 0.2102 -0.1182
H 2.7175 0.8151 -1.2993
H -2.6605 2.1929 -0.6835
F -0.3912 -1.6147 1.9347
C -1.4909 -1.1926 1.3169
H 2.4809 -1.5931 -0.5031
F -1.9644 -0.1704 2.0097
C -1.0255 1.3472 -0.6228
H 1.9474 1.3760 0.2540

Structure: O=C(O)N(OC(F)(F)F)C1CC1

24
C8H12O3S
O 1.6425 1.7790 -0.8524
H 4.2045 1.8577 -0.7011
C -1.4307 -1.4246 0.6746
H -1.1196 -3.1693 -2.3332
H 4.0664 2.7110 0.8584
H -0.0464 2.0078 2.3868
O -0.0158 0.3475 1.1612
H -1.7785 -0.7658 -2.7293
H -3.0722 -0.9171 -1.4559
C -1.0712 -1.5765 -0.7858
H 4.1003 0.9550 0.8313
C -2.1064 -1.2397 -1.8174
C 2.2736 1.8009 0.1664
C -1.3047 0.0128 1.0859
H -2.4232 -3.3085 -1.0700
C 0.2973 1.7147 1.4003
C 3.7635 1.8356 0.2883
H -0.7612 -2.0258 1.2928
C -1.7145 -2.6739 -1.5818
O 1.6945 1.7961 1.4020
S -2.5513 1.0318 1.3438
H -0.1444 2.3269 0.6188
H -2.4556 -1.7455 0.8450
H -0.0470 -1.3299 -1.0287

Structure: CC(=O)OCOC(=S)CC1CC1